Calculated positions (Å), a molecule relaxed and distorted. Atoms in the order of the SMILES, hydrogens last

OCCc1ccc[nH]1

1.575 eV higher:
| atom | x (Å) | y (Å) | z (Å) |
| --- | --- | --- | --- |
| O1 | 0.085 | -2.372 | 0.412 |
| C2 | 1.324 | -1.613 | -0.046 |
| C3 | 0.814 | -0.602 | -0.998 |
| C4 | -0.113 | 0.514 | -0.376 |
| C5 | 0.109 | 1.871 | -0.282 |
| C6 | -0.893 | 2.302 | 0.366 |
| C7 | -1.731 | 1.239 | 0.803 |
| N8 | -1.150 | 0.153 | 0.301 |
| H9 | 0.287 | -3.043 | 0.988 |
| H10 | 1.773 | -1.205 | 0.825 |
| H11 | 1.977 | -2.339 | -0.486 |
| H12 | 0.234 | -0.977 | -1.810 |
| H13 | 1.666 | -0.036 | -1.398 |
| H14 | 0.885 | 2.362 | -0.771 |
| H15 | -1.168 | 3.420 | 0.523 |
| H16 | -2.641 | 1.190 | 1.417 |
| H17 | -1.414 | -0.746 | 0.475 |

Relaxed:
| atom | x (Å) | y (Å) | z (Å) |
| --- | --- | --- | --- |
| O1 | 0.090 | -2.403 | 0.353 |
| C2 | 1.254 | -1.669 | -0.032 |
| C3 | 0.817 | -0.580 | -0.993 |
| C4 | -0.026 | 0.474 | -0.359 |
| C5 | 0.102 | 1.844 | -0.344 |
| C6 | -0.991 | 2.369 | 0.401 |
| C7 | -1.748 | 1.303 | 0.817 |
| N8 | -1.160 | 0.161 | 0.343 |
| H9 | 0.349 | -3.071 | 0.989 |
| H10 | 1.730 | -1.224 | 0.844 |
| H11 | 1.968 | -2.334 | -0.524 |
| H12 | 0.289 | -1.055 | -1.823 |
| H13 | 1.705 | -0.103 | -1.408 |
| H14 | 0.889 | 2.401 | -0.821 |
| H15 | -1.196 | 3.406 | 0.605 |
| H16 | -2.647 | 1.263 | 1.404 |
| H17 | -1.428 | -0.784 | 0.549 |